**Bond lengths and angles, calculated (isolated molecules, atoms numbered as in the SMILES, hydrogens last)**

**CS(=O)(=O)CC#CCC(F)(F)F**

| bond | length (Å) |
| --- | --- |
| C1-S2 | 1.763 |
| S2=O3 | 1.430 |
| S2=O4 | 1.432 |
| S2-C5 | 1.798 |
| C5-C6 | 1.450 |
| C6#C7 | 1.204 |
| C7-C8 | 1.457 |
| C8-C9 | 1.512 |
| C9-F10 | 1.334 |
| C9-F11 | 1.335 |
| C9-F12 | 1.336 |
| C1-H13 | 1.086 |
| C1-H14 | 1.087 |
| C1-H15 | 1.086 |
| C5-H16 | 1.091 |
| C5-H17 | 1.089 |
| C8-H18 | 1.089 |
| C8-H19 | 1.089 |

| angle | value (degrees) |
| --- | --- |
| C1-S2-O3 | 108.4 |
| C1-S2-O4 | 108.8 |
| C1-S2-C5 | 103.6 |
| O3-S2-O4 | 120.5 |
| O3-S2-C5 | 108.2 |
| O4-S2-C5 | 106.1 |
| S2-C5-C6 | 112.3 |
| C5-C6-C7 | 176.4 |
| C6-C7-C8 | 178.8 |
| C7-C8-C9 | 111.8 |
| C8-C9-F10 | 111.9 |
| C8-C9-F11 | 110.3 |
| C8-C9-F12 | 111.8 |
| F10-C9-F11 | 107.6 |

**CS(=O)(=O)CC#CCC=O**

| bond | length (Å) |
| --- | --- |
| C1-S2 | 1.763 |
| S2=O3 | 1.433 |
| S2=O4 | 1.431 |
| S2-C5 | 1.799 |
| C5-C6 | 1.450 |
| C6#C7 | 1.204 |
| C7-C8 | 1.454 |
| C8-C9 | 1.515 |
| C9=O10 | 1.203 |
| C1-H11 | 1.088 |
| C1-H12 | 1.087 |
| C1-H13 | 1.087 |
| C5-H14 | 1.090 |
| C5-H15 | 1.089 |
| C8-H16 | 1.093 |
| C8-H17 | 1.093 |
| C9-H18 | 1.103 |

| angle | value (degrees) |
| --- | --- |
| C1-S2-O3 | 109.0 |
| C1-S2-O4 | 108.6 |
| C1-S2-C5 | 103.6 |
| O3-S2-O4 | 120.2 |
| O3-S2-C5 | 106.1 |
| O4-S2-C5 | 108.0 |
| S2-C5-C6 | 111.6 |
| C5-C6-C7 | 174.6 |
| C6-C7-C8 | 176.3 |
| C7-C8-C9 | 112.9 |
| C8-C9-O10 | 124.7 |

**CS(=O)(=O)CC#CCS(C)(=O)=O**

| bond | length (Å) |
| --- | --- |
| C1-S2 | 1.761 |
| S2=O3 | 1.435 |
| S2=O4 | 1.431 |
| S2-C5 | 1.800 |
| C5-C6 | 1.449 |
| C6#C7 | 1.205 |
| C7-C8 | 1.449 |
| C8-S9 | 1.800 |
| S9-C10 | 1.761 |
| S9=O11 | 1.431 |
| S9=O12 | 1.435 |
| C1-H13 | 1.088 |
| C1-H14 | 1.087 |
| C1-H15 | 1.088 |
| C5-H16 | 1.090 |
| C5-H17 | 1.089 |
| C8-H18 | 1.090 |
| C8-H19 | 1.089 |
| C10-H20 | 1.088 |
| C10-H21 | 1.088 |
| C10-H22 | 1.087 |

| angle | value (degrees) |
| --- | --- |
| C1-S2-O3 | 108.4 |
| C1-S2-O4 | 109.3 |
| C1-S2-C5 | 103.8 |
| O3-S2-O4 | 120.2 |
| O3-S2-C5 | 107.5 |
| O4-S2-C5 | 106.4 |
| S2-C5-C6 | 110.1 |
| C5-C6-C7 | 172.3 |
| C6-C7-C8 | 172.2 |
| C7-C8-S9 | 110.1 |
| C8-S9-C10 | 103.8 |
| C8-S9-O11 | 106.4 |
| C8-S9-O12 | 107.5 |
| C10-S9-O11 | 109.3 |

**CSCC#CCC(C)=O**

| bond | length (Å) |
| --- | --- |
| C1-S2 | 1.799 |
| S2-C3 | 1.815 |
| C3-C4 | 1.456 |
| C4#C5 | 1.207 |
| C5-C6 | 1.459 |
| C6-C7 | 1.529 |
| C7-C8 | 1.503 |
| C7=O9 | 1.208 |
| C1-H10 | 1.087 |
| C1-H11 | 1.088 |
| C1-H12 | 1.088 |
| C3-H13 | 1.090 |
| C3-H14 | 1.089 |
| C6-H15 | 1.094 |
| C6-H16 | 1.088 |
| C8-H17 | 1.085 |
| C8-H18 | 1.090 |
| C8-H19 | 1.090 |

| angle | value (degrees) |
| --- | --- |
| C1-S2-C3 | 98.9 |
| S2-C3-C4 | 112.4 |
| C3-C4-C5 | 176.7 |
| C4-C5-C6 | 176.9 |
| C5-C6-C7 | 112.7 |
| C6-C7-C8 | 117.0 |
| C6-C7-O9 | 120.1 |
| C8-C7-O9 | 122.9 |

**CSCC#CCC(C)C**

| bond | length (Å) |
| --- | --- |
| C1-S2 | 1.799 |
| S2-C3 | 1.815 |
| C3-C4 | 1.456 |
| C4#C5 | 1.207 |
| C5-C6 | 1.464 |
| C6-C7 | 1.537 |
| C7-C8 | 1.522 |
| C7-C9 | 1.522 |
| C1-H10 | 1.088 |
| C1-H11 | 1.087 |
| C1-H12 | 1.088 |
| C3-H13 | 1.090 |
| C3-H14 | 1.089 |
| C6-H15 | 1.092 |
| C6-H16 | 1.092 |
| C7-H17 | 1.093 |
| C8-H18 | 1.091 |
| C8-H19 | 1.090 |
| C8-H20 | 1.090 |
| C9-H21 | 1.091 |
| C9-H22 | 1.091 |
| C9-H23 | 1.090 |

| angle | value (degrees) |
| --- | --- |
| C1-S2-C3 | 98.8 |
| S2-C3-C4 | 112.9 |
| C3-C4-C5 | 177.7 |
| C4-C5-C6 | 178.1 |
| C5-C6-C7 | 113.0 |
| C6-C7-C8 | 111.2 |
| C6-C7-C9 | 111.2 |
| C8-C7-C9 | 110.9 |

**CSCC#CCOC(C)=O**

| bond | length (Å) |
| --- | --- |
| C1-S2 | 1.800 |
| S2-C3 | 1.815 |
| C3-C4 | 1.455 |
| C4#C5 | 1.206 |
| C5-C6 | 1.458 |
| C6-O7 | 1.437 |
| O7-C8 | 1.350 |
| C8-C9 | 1.497 |
| C8=O10 | 1.203 |
| C1-H11 | 1.088 |
| C1-H12 | 1.088 |
| C1-H13 | 1.087 |
| C3-H14 | 1.089 |
| C3-H15 | 1.090 |
| C6-H16 | 1.088 |
| C6-H17 | 1.086 |
| C9-H18 | 1.084 |
| C9-H19 | 1.089 |
| C9-H20 | 1.087 |

| angle | value (degrees) |
| --- | --- |
| C1-S2-C3 | 99.1 |
| S2-C3-C4 | 112.0 |
| C3-C4-C5 | 175.0 |
| C4-C5-C6 | 177.3 |
| C5-C6-O7 | 111.4 |
| C6-O7-C8 | 114.6 |
| O7-C8-C9 | 110.9 |
| O7-C8-O10 | 123.3 |
| C9-C8-O10 | 125.7 |